**Calculated electron affinities of radicals (gas phase, 298.15 K, from a machine-learned potential, ±2 kJ/mol)**

radical: anion; electron affinity (kJ/mol)
- C#CC1CCCCC1[O]: C#CC1CCCCC1[O-]; 216
- [C]#CC1CCCCC1F: [C-]#CC1CCCCC1F; 307
- [C]#CC1CCCCC1O: [C-]#CC1CCCCC1O; 315